Calculated vibrations (isolated molecules, harmonic)

**CC(C)CN(C)C(=O)CF, C7H14FNO**

Frequencies (harmonic, cm-1): 45, 55, 76, 111, 137, 185, 223, 240, 249, 282, 316, 357, 397, 416, 436, 529, 584, 710, 776, 835, 902, 936, 964, 982, 1014, 1042, 1073, 1129, 1148, 1164, 1206, 1211, 1258, 1273, 1326, 1342, 1378, 1392, 1405, 1409, 1427, 1463, 1484, 1490, 1494, 1499, 1503, 1510, 1512, 1518, 1544, 1722, 3017, 3029, 3031, 3034, 3041, 3063, 3102, 3104, 3110, 3113, 3116, 3123, 3159, 3162
Zero-point energy: 131.4 kcal/mol
Entropy at 298.15 K (vibrations below 60 cm^-1 counted as 60): 449.1 J/(mol K)
Rotational constants (GHz): 2.217, 0.767, 0.725

**O=S(=O)(O)Cc1ccccc1, C7H8O3S**

Frequencies (harmonic, cm-1): 37, 68, 86, 213, 258, 269, 323, 363, 410, 456, 468, 497, 555, 615, 628, 709, 737, 790, 836, 860, 866, 909, 941, 990, 1010, 1020, 1051, 1099, 1158, 1160, 1177, 1203, 1207, 1236, 1300, 1333, 1366, 1442, 1459, 1490, 1534, 1634, 1654, 3077, 3143, 3178, 3186, 3194, 3203, 3212, 3782
Zero-point energy: 90.6 kcal/mol
Entropy at 298.15 K (vibrations below 60 cm^-1 counted as 60): 412.6 J/(mol K)
Rotational constants (GHz): 2.423, 0.608, 0.562

**C=C[C@H](CC(=O)O)C[C@H](C=C)[Si](C)(C)C, C12H22O2Si**

Frequencies (harmonic, cm-1): 24, 33, 40, 61, 73, 101, 116, 119, 141, 149, 156, 167, 177, 181, 199, 218, 222, 259, 266, 298, 314, 341, 379, 469, 530, 538, 558, 609, 644, 646, 664, 678, 679, 698, 700, 735, 764, 798, 834, 851, 862, 866, 887, 901, 931, 934, 938, 1014, 1020, 1034, 1036, 1044, 1091, 1133, 1140, 1165, 1179, 1219, 1254, 1286, 1286, 1294, 1294, 1320, 1330, 1337, 1358, 1368, 1396, 1437, 1456, 1458, 1459, 1461, 1462, 1469, 1472, 1473, 1478, 1494, 1676, 1688, 1812, 3008, 3017, 3025, 3026, 3027, 3044, 3061, 3074, 3091, 3105, 3107, 3108, 3112, 3114, 3116, 3134, 3147, 3148, 3158, 3235, 3237, 3768
Zero-point energy: 198.0 kcal/mol
Entropy at 298.15 K (vibrations below 60 cm^-1 counted as 60): 605.7 J/(mol K)
Rotational constants (GHz): 0.700, 0.304, 0.276

**C=C[C@H](CC(=O)O)C[C@@H](C=C)[Si](C)(C)C, C12H22O2Si**

Frequencies (harmonic, cm-1): 20, 25, 35, 59, 65, 78, 92, 114, 142, 146, 161, 163, 176, 178, 188, 207, 221, 249, 290, 298, 319, 342, 361, 439, 504, 518, 570, 593, 648, 654, 678, 686, 698, 703, 738, 760, 771, 797, 837, 854, 863, 864, 884, 913, 919, 930, 937, 969, 1014, 1026, 1028, 1072, 1095, 1102, 1158, 1172, 1208, 1236, 1262, 1284, 1287, 1288, 1294, 1294, 1323, 1327, 1331, 1359, 1382, 1404, 1456, 1459, 1460, 1462, 1466, 1470, 1471, 1478, 1492, 1494, 1677, 1691, 1810, 3017, 3025, 3026, 3027, 3028, 3042, 3064, 3078, 3106, 3107, 3108, 3111, 3112, 3116, 3119, 3136, 3138, 3138, 3162, 3231, 3232, 3758
Zero-point energy: 197.8 kcal/mol
Entropy at 298.15 K (vibrations below 60 cm^-1 counted as 60): 611.8 J/(mol K)
Rotational constants (GHz): 0.672, 0.333, 0.302

**C/N=C(\CC(=O)OC)C(F)F, C6H9F2NO2**

Frequencies (harmonic, cm-1): 18, 53, 60, 96, 127, 147, 167, 195, 217, 283, 327, 351, 402, 421, 548, 590, 628, 659, 771, 867, 921, 958, 1029, 1051, 1079, 1119, 1140, 1164, 1186, 1191, 1218, 1239, 1303, 1374, 1377, 1405, 1440, 1469, 1480, 1490, 1497, 1508, 1512, 1743, 1799, 3035, 3069, 3073, 3114, 3132, 3138, 3150, 3153, 3186
Zero-point energy: 96.7 kcal/mol
Entropy at 298.15 K (vibrations below 60 cm^-1 counted as 60): 460.3 J/(mol K)
Rotational constants (GHz): 1.455, 0.760, 0.578

**N[C@H]1CCC(=O)[C@@H](CO)C1, C7H13NO2**

Frequencies (harmonic, cm-1): 76, 102, 167, 188, 228, 252, 282, 322, 359, 402, 448, 491, 512, 546, 599, 708, 740, 820, 850, 902, 921, 964, 994, 1054, 1066, 1080, 1095, 1110, 1134, 1144, 1166, 1224, 1246, 1251, 1284, 1292, 1330, 1338, 1358, 1390, 1406, 1416, 1428, 1441, 1476, 1493, 1506, 1512, 1659, 1757, 2943, 3011, 3020, 3027, 3032, 3038, 3072, 3086, 3093, 3122, 3498, 3584, 3798
Zero-point energy: 127.0 kcal/mol
Entropy at 298.15 K (vibrations below 60 cm^-1 counted as 60): 404.0 J/(mol K)
Rotational constants (GHz): 2.346, 0.914, 0.702